Calculated positions (Å) and forces (meV/Å, ±9), a distorted molecule. Atoms in the order of the SMILES, hydrogens last

# CC(C)CC(=O)/N=C\C(F)F

Energy above the relaxed shape: 464 meV

atom  x (Å)   y (Å)   z (Å)   Fx (meV/Å)  Fy (meV/Å)  Fz (meV/Å)
C1    -0.966  2.454   -1.386  -2306       -2235       -29
C2    -0.245  1.089   -1.272  418         1635        2236
C3    1.191   1.359   -0.759  -608        -612        -715
C4    -0.985  0.216   -0.265  -1289       820         579
C5    -0.494  -1.163  -0.171  2138        -3182       -3255
O6    0.266   -1.708  -1.041  -2164       1802        2764
N7    -1.076  -2.002  0.815   -221        1233        -488
C8    -0.367  -2.439  1.752   169         -1370       745
C9    1.134   -2.229  1.884   -706        -70         1336
F10   1.507   -2.680  3.123   -84         128         -347
F11   1.402   -0.920  1.827   220         681         -44
H12   -1.034  2.939   -0.410  -36         1           -175
H13   -2.019  2.240   -1.797  1252        535         799
H14   -0.517  3.078   -2.095  895         991         -873
H15   -0.223  0.579   -2.195  105         -456        -1114
H16   1.194   1.863   0.198   -168        72          276
H17   1.710   0.411   -0.671  302         52          40
H18   1.696   1.998   -1.469  311         78          -163
H19   -2.080  0.176   -0.513  829         -180        110
H20   -0.984  0.622   0.771   165         80          -599
H21   -0.837  -3.126  2.486   456         470         -391
H22   1.728   -2.733  1.161   322         -472        -695

Bond to hydrogen, length, relaxed length, force on H away from its neighbour:
C1–H12 1.092 1.092 -154
C1–H13 1.150 1.090 -1531
C1–H14 1.046 1.090 1567
C2–H15 1.055 1.092 1198
C3–H16 1.082 1.093 277
C3–H17 1.084 1.088 102
C3–H18 1.080 1.089 299
C4–H19 1.123 1.094 -826
C4–H20 1.113 1.095 -528
C8–H21 1.110 1.087 -743
C9–H22 1.063 1.088 877